Proton affinities, calculated (gas phase, 298.15 K, ±2 kJ/mol):

**ON=CCC1CCCN1**

ion formed: atom | proton affinity (kJ/mol)
- ON=CCC1CCC[NH2+]1: N | 978.6

**ON=CCc1nnon1**

- O[NH+]=CCc1nnon1: N | 829.3
- ON=CCc1non[nH+]1: N | 794.8
- ON=CCc1nno[nH+]1: N | 787.1
- ON=CCc1n[nH+]on1: N | 725.8
- [OH2+]N=CCc1nnon1: O | 712.4

**ON=CCc1nnsn1**

- ON=CCc1nsn[nH+]1: N | 870.0
- O[NH+]=CCc1nnsn1: N | 867.0
- ON=CCc1nns[nH+]1: N | 833.4
- ON=CCc1n[nH+]sn1: N | 808.9
- [OH2+]N=CCc1nnsn1: O | 740.3

**ON=CN1CCC1S**

- O[NH+]=CN1CCC1S: N | 935.8
- ON=CN1CCC1[SH2+]: S | 819.7
- [OH2+]N=CN1CCC1S: O | 798.9